Calculated bond dissociation enthalpy by substituent (gas phase, 298.15 K, machine-learned potential, ±0.6 kcal/mol)

substituent,molecule,product,bond dissociation enthalpy (kcal/mol)
dimethylamino,CCC(NC(=O)c1ccccc1)N(C)C,CCC(N[C]=O)N(C)C + [c]1ccccc1,100.5
acetoxy,CCC(NC(=O)c1ccccc1)OC(C)=O,CCC(N[C]=O)OC(C)=O + [c]1ccccc1,101.2
vinyl,C=CC(CC)NC(=O)c1ccccc1,C=CC(CC)N[C]=O + [c]1ccccc1,100.9
acetyl,CCC(NC(=O)c1ccccc1)C(C)=O,CCC(N[C]=O)C(C)=O + [c]1ccccc1,102.0
methoxy,CCC(NC(=O)c1ccccc1)OC,CCC(N[C]=O)OC + [c]1ccccc1,100.8
trifluoromethyl,CCC(NC(=O)c1ccccc1)C(F)(F)F,CCC(N[C]=O)C(F)(F)F + [c]1ccccc1,102.2
methoxycarbonyl,CCC(NC(=O)c1ccccc1)C(=O)OC,CCC(N[C]=O)C(=O)OC + [c]1ccccc1,101.9
cyclopropyl,CCC(NC(=O)c1ccccc1)C1CC1,CCC(N[C]=O)C1CC1 + [c]1ccccc1,100.7
acetamido,CCC(NC(C)=O)NC(=O)c1ccccc1,CCC(N[C]=O)NC(C)=O + [c]1ccccc1,102.2
mercapto,CCC(S)NC(=O)c1ccccc1,CCC(S)N[C]=O + [c]1ccccc1,102.2
methylsulfonyl,CCC(NC(=O)c1ccccc1)S(C)(=O)=O,CCC(N[C]=O)S(C)(=O)=O + [c]1ccccc1,103.0
ethyl,CCC(CC)NC(=O)c1ccccc1,CCC(CC)N[C]=O + [c]1ccccc1,100.0